Calculated geometry and vibrations of COC(=O)[C@H]1CCC[C@H](CO)O1, C8H14O4 (gas phase, Å, at the energy minimum)

Vibrational wavenumbers, cm⁻¹: 28, 65, 93, 118, 154, 183, 198, 224, 292, 306, 317, 362, 417, 448, 454, 504, 538, 627, 668, 776, 817, 871, 887, 911, 923, 959, 1003, 1024, 1070, 1085, 1098, 1110, 1139, 1161, 1186, 1207, 1220, 1233, 1250, 1266, 1294, 1321, 1343, 1370, 1376, 1384, 1394, 1404, 1430, 1449, 1480, 1484, 1489, 1497, 1508, 1508, 1526, 1800, 2982, 3012, 3040, 3042, 3057, 3067, 3077, 3087, 3094, 3096, 3112, 3149, 3183, 3775
Zero-point energy: 586 kJ/mol
Entropy at 298.15 K (vibrations below 60 cm^-1 counted as 60): 454.7 J/(mol K)
Rotational constants (GHz): 1.388, 0.688, 0.500

26
C8H14O4
C -3.5447 0.2701 1.7636
O -2.1833 0.0438 1.3790
C -1.9857 -0.0180 0.0585
O -2.8628 0.0647 -0.7616
C -0.5203 -0.2442 -0.2626
C -0.2451 -0.2551 -1.7508
C 1.2505 -0.4441 -1.9765
C 2.0322 0.6193 -1.2091
C 1.6182 0.6916 0.2543
C 2.1309 -0.4632 1.1003
O 1.6106 -0.3938 2.4107
O 0.1952 0.7934 0.3936
H -4.1769 -0.5381 1.4059
H -3.5388 0.3045 2.8464
H -3.8985 1.2106 1.3499
H -0.2509 -1.2173 0.1708
H -0.5820 0.6933 -2.1720
H -0.8254 -1.0471 -2.2224
H 1.5443 -1.4432 -1.6465
H 1.4845 -0.3834 -3.0387
H 1.8447 1.5941 -1.6626
H 3.1064 0.4346 -1.2693
H 1.9816 1.6167 0.7015
H 1.8906 -1.4277 0.6411
H 3.2163 -0.3964 1.1701
H 0.7085 -0.0653 2.3266